## Conformers of C=C(/C=C\CCl)SC (calculated, isolated molecules, atoms numbered as in the SMILES, hydrogens last, from a machine-learned potential, ±0.1 kcal/mol)

| conformer | shape | energy above the lowest (kcal/mol) |
| --- | --- | --- |
| 1 | C1-C2-C3-C4 -52°; C3-C4-C5-Cl6 105°; C1-C2-S7-C8 136° | 0.00 |
| 2 | C1-C2-C3-C4 -62°; C3-C4-C5-Cl6 -119°; C1-C2-S7-C8 137° | 0.05 |
| 3 | C1-C2-C3-C4 -150°; C3-C4-C5-Cl6 -125°; C1-C2-S7-C8 -130° | 0.87 |
| 4 | C1-C2-C3-C4 -57°; C3-C4-C5-Cl6 107°; C1-C2-S7-C8 -157° | 1.66 |